**Conformers of C[C@H](O)[C@H](O)[N+](=O)[O-], calculated (gas phase, atoms numbered as in the SMILES, hydrogens last, ±0.004 eV)**

conformer	shape	energy above the lowest (eV)
1	C1-C2-O3-H13 -59°; C1-C2-C4-O5 169°; C2-C4-O5-H15 -32°; C2-C4-N6-O7 69°; hydrogen bond O3-H···O7 2.26 Å; hydrogen bond O5-H···O3 2.10 Å	0.000
2	C1-C2-O3-H13 177°; C1-C2-C4-O5 -51°; C2-C4-O5-H15 -160°; C2-C4-N6-O7 148°; hydrogen bond O3-H···O8 2.06 Å	0.066
3	C1-C2-O3-H13 -65°; C1-C2-C4-O5 63°; C2-C4-O5-H15 -100°; C2-C4-N6-O7 -69°; hydrogen bond O5-H···O8 1.99 Å	0.074
4	C1-C2-O3-H13 62°; C1-C2-C4-O5 -64°; C2-C4-O5-H15 -70°; C2-C4-N6-O7 -104°	0.169
5	C1-C2-O3-H13 166°; C1-C2-C4-O5 51°; C2-C4-O5-H15 -79°; C2-C4-N6-O7 -74°	0.181